Computed forces (±0.9 kJ/mol/Å), one bond to hydrogen stretched or pressed. Atoms in the order of the SMILES, hydrogens last

molecule,bond,relaxed length (Å),length (Å),"force on H, away from its neighbour (kJ/mol/Å)",energy above the relaxed shape (kJ/mol)
CC(=O)O[C@@H]1C=C(C#N)C1,C1–H11,1.088,1.415,-442.8,97.8
CSSCC1CC1,C6–H15,1.080,1.188,-267.0,15.9
CC[C@@H]1CC[C@@H](CC#N)C1,C10–H25,1.090,1.002,359.1,14.5
CC(=O)OCOC(=O)/C=C/C(N)=O,C5–H17,1.084,0.997,368.9,14.6
COC/C=C/[C@@H]1C[C@H]1CC(C)=O,C9–H24,1.094,1.006,353.0,14.3
C[Si](C)(C)NC(=S)Nc1ccccc1,C10–H26,1.081,1.298,-405.5,53.7